**Calculated molecules in contact (isolated molecules, best geometry found, against the relaxed molecules far apart, machine-learned potential, ±0.004 eV)**

| pair | interaction energy (eV) |
| --- | --- |
| C#N with CC(C)C | -0.057 |
| C=C(Br)[C@@H]1CO1 with CC | -0.106 |
| CO[C@@H]1CCO1 with CN | -0.156 |
| OC[C@@H](O)Cl with Br | -0.181 |
| C/N=C(/C)CN with C#C | -0.189 |
| OC/C=C/CO with CS | -0.228 |
| C[C@@H]1CSCS1 with c1ccncc1 | -0.228 |
| C=C/C=C/SC with Oc1ccccc1 | -0.271 |
| CC(O)=S with c1ccoc1 | -0.274 |
| NC[SiH2]CC=O with CO | -0.296 |
| Cc1cc[nH]n1 with COC | -0.364 |
| [Br-] with C#N | -0.826 |

17
C#N and CC(C)C, interaction energy -0.057 eV
C -2.9018 0.9313 1.6650
N -3.6465 1.7904 1.8584
H -2.2062 0.1439 1.4852
C 0.5251 -0.6065 1.0303
C 0.9469 0.0437 -0.2813
C -0.1809 0.8945 -0.8502
C 1.3820 -1.0144 -1.2864
H -0.3196 -1.2809 0.8617
H 0.2325 0.1408 1.7695
H 1.3315 -1.2004 1.4597
H 1.7995 0.6973 -0.0775
H -1.0500 0.2717 -1.0766
H 0.1208 1.3834 -1.7761
H -0.4931 1.6689 -0.1490
H 2.2067 -1.6137 -0.9010
H 0.5523 -1.6892 -1.5071
H 1.7008 -0.5607 -2.2245

19
C=C(Br)[C@@H]1CO1 and CC, interaction energy -0.106 eV
C -2.0353 0.5017 -0.5865
C -0.9135 1.2081 -0.5353
Br -0.8310 2.8836 0.3416
C 0.3799 0.8084 -1.1353
C 0.5747 0.8719 -2.5859
O 0.3545 -0.3762 -1.9191
H -2.0193 -0.4530 -1.0927
H -2.9506 0.8544 -0.1388
H 1.2453 0.9146 -0.4911
H -0.2505 1.2072 -3.2003
H 1.5713 1.0064 -2.9841
C 0.2522 -1.7720 1.4736
C 0.9658 -0.5850 2.1056
H 0.7674 -2.7046 1.6991
H -0.7679 -1.8578 1.8457
H 0.2032 -1.6754 0.3899
H 0.4301 0.3454 1.9183
H 1.9755 -0.4758 1.7100
H 1.0482 -0.7019 3.1853

21
CO[C@@H]1CCO1 and CN, interaction energy -0.156 eV
C 0.9582 -1.6437 2.5945
O -0.3388 -1.4551 2.0565
C -0.3441 -0.5162 1.0373
C -1.6850 -0.4659 0.3200
C -0.9183 -1.0490 -0.8709
O 0.3349 -0.9607 -0.1462
H 1.3559 -0.7016 2.9831
H 1.6379 -2.0347 1.8375
H 0.8650 -2.3572 3.4068
H 0.0955 0.4219 1.3929
H -2.0597 0.5376 0.1523
H -2.4376 -1.1035 0.7718
H -0.8987 -0.4249 -1.7607
H -1.1523 -2.0808 -1.1286
C 0.9220 1.6702 -2.2148
N 0.0112 2.2005 -1.1984
H 0.3783 1.5464 -3.1497
H 1.7954 2.2976 -2.4123
H 1.2669 0.6900 -1.8939
H -0.2920 3.1300 -1.4559
H 0.5054 2.2990 -0.3214